## Conformers (computed, isolated molecules, atoms numbered as in the SMILES, hydrogens last, from a machine-learned potential, ±0.1 kcal/mol)

### CC(C)(C)CC(=S)OCCF

conformer  shape                                                                                         relative energy (kcal/mol)
1          C1-C2-C5-C6 179°; C2-C5-C6-S7 -98°; C5-C6-O8-C9 -177°; C6-O8-C9-C10 174°; O8-C9-C10-F11 -69°  0.00
2          C1-C2-C5-C6 -61°; C2-C5-C6-S7 -97°; C5-C6-O8-C9 -178°; C6-O8-C9-C10 83°; O8-C9-C10-F11 66°    0.08
3          C1-C2-C5-C6 62°; C2-C5-C6-S7 96°; C5-C6-O8-C9 179°; C6-O8-C9-C10 -177°; O8-C9-C10-F11 -69°    0.23
4          C1-C2-C5-C6 179°; C2-C5-C6-S7 94°; C5-C6-O8-C9 178°; C6-O8-C9-C10 86°; O8-C9-C10-F11 68°      0.55
5          C1-C2-C5-C6 56°; C2-C5-C6-S7 90°; C5-C6-O8-C9 178°; C6-O8-C9-C10 180°; O8-C9-C10-F11 180°     1.08

### CC(C)(C)CC(=S)OCCl

conformer  shape                                                                      relative energy (kcal/mol)
1          C1-C2-C5-C6 -60°; C2-C5-C6-S7 96°; C5-C6-O8-C9 175°; C6-O8-C9-Cl10 -82°    0.00
2          C1-C2-C5-C6 57°; C2-C5-C6-S7 92°; C5-C6-O8-C9 -179°; C6-O8-C9-Cl10 84°     0.59
3          C1-C2-C5-C6 -55°; C2-C5-C6-S7 -92°; C5-C6-O8-C9 -178°; C6-O8-C9-Cl10 179°  1.04
4          C1-C2-C5-C6 177°; C2-C5-C6-S7 86°; C5-C6-O8-C9 -19°; C6-O8-C9-Cl10 -72°    8.28

### CC(C)(C)CC(=S)OC[N+](=O)[O-]

conformer  shape                                                                                        relative energy (kcal/mol)
1          C1-C2-C5-C6 68°; C2-C5-C6-S7 99°; C5-C6-O8-C9 179°; C6-O8-C9-N10 -78°; O8-C9-N10-O11 175°    0.00
2          C1-C2-C5-C6 -65°; C2-C5-C6-S7 92°; C5-C6-O8-C9 -180°; C6-O8-C9-N10 79°; O8-C9-N10-O11 7°     0.90
3          C1-C2-C5-C6 69°; C2-C5-C6-S7 -91°; C5-C6-O8-C9 -177°; C6-O8-C9-N10 166°; O8-C9-N10-O11 -31°  3.12

### CC(C)(C)COC(=S)CB(O)O

conformer  shape                                                                                          relative energy (kcal/mol)
1          C1-C2-C5-O6 -61°; C2-C5-O6-C7 179°; C5-O6-C7-S8 1°; O6-C7-C9-B10 121°; C7-C9-B10-O11 34°       0.00
2          C1-C2-C5-O6 -179°; C2-C5-O6-C7 -177°; C5-O6-C7-S8 -1°; O6-C7-C9-B10 -113°; C7-C9-B10-O11 144°  2.82
3          C1-C2-C5-O6 61°; C2-C5-O6-C7 -178°; C5-O6-C7-S8 -3°; O6-C7-C9-B10 -84°; C7-C9-B10-O11 19°      6.16
4          C1-C2-C5-O6 -67°; C2-C5-O6-C7 109°; C5-O6-C7-S8 -1°; O6-C7-C9-B10 81°; C7-C9-B10-O11 169°      6.95

### CC(C)(C)COC(=S)CCC(=O)O

conformer  shape                                                                                       relative energy (kcal/mol)
1          C1-C2-C5-O6 60°; C2-C5-O6-C7 -179°; C5-O6-C7-S8 -2°; O6-C7-C9-C10 33°; C7-C9-C10-C11 -78°   0.00
2          C1-C2-C5-O6 -61°; C2-C5-O6-C7 -179°; C5-O6-C7-S8 0°; O6-C7-C9-C10 -75°; C7-C9-C10-C11 178°  0.64
3          C1-C2-C5-O6 60°; C2-C5-O6-C7 177°; C5-O6-C7-S8 0°; O6-C7-C9-C10 68°; C7-C9-C10-C11 -179°    0.69
4          C1-C2-C5-O6 -62°; C2-C5-O6-C7 179°; C5-O6-C7-S8 -1°; O6-C7-C9-C10 -87°; C7-C9-C10-C11 179°  0.69
5          C1-C2-C5-O6 58°; C2-C5-O6-C7 -178°; C5-O6-C7-S8 0°; O6-C7-C9-C10 78°; C7-C9-C10-C11 -67°    1.03

### CC(C)(C)COC(=S)CCF

conformer  shape                                                                                        relative energy (kcal/mol)
1          C1-C2-C5-O6 59°; C2-C5-O6-C7 177°; C5-O6-C7-S8 1°; O6-C7-C9-C10 109°; C7-C9-C10-F11 -64°     0.00
2          C1-C2-C5-O6 62°; C2-C5-O6-C7 179°; C5-O6-C7-S8 1°; O6-C7-C9-C10 85°; C7-C9-C10-F11 -177°     0.46
3          C1-C2-C5-O6 179°; C2-C5-O6-C7 176°; C5-O6-C7-S8 1°; O6-C7-C9-C10 46°; C7-C9-C10-F11 61°      0.46
4          C1-C2-C5-O6 179°; C2-C5-O6-C7 -178°; C5-O6-C7-S8 -1°; O6-C7-C9-C10 -55°; C7-C9-C10-F11 -62°  0.51